Enthalpies of homolysis, calculated (isolated molecules, 298.15 K, some bonds left out, machine-learned potential, ±2 kJ/mol)

**CC(=O)Nc1ccncc1-c1ccccc1**

| bond | radicals formed | enthalpy of homolysis (kJ/mol) |
| --- | --- | --- |
| C-C | [CH3] (methyl radical) + O=[C]Nc1ccncc1-c1ccccc1 | 370.8 |
| C-N | C[C]=O (acetyl radical) + [NH]c1ccncc1-c1ccccc1 | 360.2 |
| C-N | CC([NH])=O + [c]1ccncc1-c1ccccc1 | 460.8 |
| C-C | CC(=O)Nc1[c]cncc1 + [c]1ccccc1 (phenyl radical) | 495.6 |
| C-H | [CH2]C(=O)Nc1ccncc1-c1ccccc1 + [H] (hydrogen atom) | 409.8 |
| N-H | CC(=O)[N]c1ccncc1-c1ccccc1 + [H] (hydrogen atom) | 421.7 |
| C-H | CC(=O)Nc1[c]cncc1-c1ccccc1 + [H] (hydrogen atom) | 476.0 |
| C-H | CC(=O)Nc1c[c]ncc1-c1ccccc1 + [H] (hydrogen atom) | 450.4 |
| C-H | CC(=O)Nc1ccn[c]c1-c1ccccc1 + [H] (hydrogen atom) | 447.6 |
| C-H | CC(=O)Nc1ccncc1-c1[c]cccc1 + [H] (hydrogen atom) | 474.5 |
| C-H | CC(=O)Nc1ccncc1-c1c[c]ccc1 + [H] (hydrogen atom) | 470.2 |
| C-H | CC(=O)Nc1ccncc1-c1cc[c]cc1 + [H] (hydrogen atom) | 472.8 |

**O=[N+]([O-])c1ccc(-c2ccc(CCO)[nH]2)cc1**

| bond | radicals formed | enthalpy of homolysis (kJ/mol) |
| --- | --- | --- |
| C-C | O=[N+]([O-])c1cc[c]cc1 + OCCc1cc[c][nH]1 | 538.0 |
| C-C | O=[N+]([O-])c1ccc(-c2cc[c][nH]2)cc1 + [CH2]CO | 478.5 |
| C-C | [CH2]c1ccc(-c2ccc([N+](=O)[O-])cc2)[nH]1 + [CH2]O | 306.7 |
| C-O | [CH2]Cc1ccc(-c2ccc([N+](=O)[O-])cc2)[nH]1 + [OH] (hydroxyl radical) | 405.8 |
| C-H | O=[N+]([O-])c1[c]cc(-c2ccc(CCO)[nH]2)cc1 + [H] (hydrogen atom) | 482.6 |
| C-H | O=[N+]([O-])c1c[c]c(-c2ccc(CCO)[nH]2)cc1 + [H] (hydrogen atom) | 472.8 |
| C-H | O=[N+]([O-])c1ccc(-c2[c]cc(CCO)[nH]2)cc1 + [H] (hydrogen atom) | 497.5 |
| C-H | O=[N+]([O-])c1ccc(-c2c[c]c(CCO)[nH]2)cc1 + [H] (hydrogen atom) | 500.2 |
| C-H | O=[N+]([O-])c1ccc(-c2ccc([CH]CO)[nH]2)cc1 + [H] (hydrogen atom) | 352.9 |
| C-H | O=[N+]([O-])c1ccc(-c2ccc(C[CH]O)[nH]2)cc1 + [H] (hydrogen atom) | 403.0 |
| O-H | [O]CCc1ccc(-c2ccc([N+](=O)[O-])cc2)[nH]1 + [H] (hydrogen atom) | 443.4 |
| N-H | O=[N+]([O-])c1ccc(C2=CC=C(CCO)[N]2)cc1 + [H] (hydrogen atom) | 362.0 |
| C-N | O=[N+][O-] + OCCc1ccc(-c2cc[c]cc2)[nH]1 | 314.8 |

**CN(C)C=CCOO**

| bond | radicals formed | enthalpy of homolysis (kJ/mol) |
| --- | --- | --- |
| C-N | [CH3] (methyl radical) + C[N]C=CCOO | 292.6 |
| C-N | C[N]C + [CH]=CCOO | 408.7 |
| C-O | [CH2]C=CN(C)C + [O]O | 231.6 |
| O-O | CN(C)C=CC[O] + [OH] (hydroxyl radical) | 190.8 |
| C-H | [CH2]N(C)C=CCOO + [H] (hydrogen atom) | 382.9 |
| C-H | CN(C)[C]=CCOO + [H] (hydrogen atom) | 443.6 |
| C-H | CN(C)C=[C]COO + [H] (hydrogen atom) | 464.3 |
| O-H | CN(C)C=CCO[O] + [H] (hydrogen atom) | 357.6 |

**CC(=O)c1coc(S(C)(=O)=O)n1**

| bond | radicals formed | enthalpy of homolysis (kJ/mol) |
| --- | --- | --- |
| C-C | [CH3] (methyl radical) + CS(=O)(=O)c1nc([C]=O)co1 | 369.2 |
| C-C | C[C]=O (acetyl radical) + CS(=O)(=O)c1n[c]co1 | 439.0 |
| C-S | CC(=O)c1co[c]n1 + C[S](=O)=O | 335.3 |
| C-S | CC(=O)c1coc([S](=O)=O)n1 + [CH3] (methyl radical) | 312.4 |
| C-H | [CH2]C(=O)c1coc(S(C)(=O)=O)n1 + [H] (hydrogen atom) | 400.8 |
| C-H | CC(=O)c1[c]oc(S(C)(=O)=O)n1 + [H] (hydrogen atom) | 515.3 |
| C-H | [CH2]S(=O)(=O)c1nc(C(C)=O)co1 + [H] (hydrogen atom) | 440.5 |